**Enthalpies of isomers, calculated (isolated molecules, 298.15 K, from a machine-learned potential, ±1 kJ/mol)**

**C14H16O3**

| isomer | enthalpy above the lowest of these (kJ/mol) |
| --- | --- |
| CC(=O)OCC(=O)/C=C\CCc1ccccc1 | 6 |
| CC(=O)OCC(=O)/C=C/CCc1ccccc1 | 0 |

**C9H17NO2S**

| isomer | enthalpy above the lowest of these (kJ/mol) |
| --- | --- |
| OCC[C@@H]1C[C@@H]2CCN[C@@H]2[C@@H](O)S1 | 8 |
| OCC[C@@H]1C[C@@H]2CCN[C@H]2[C@H](O)S1 | 10 |
| OCC[C@@H]1C[C@@H]2CCN[C@H]2[C@@H](O)S1 | 0 |
| OCC[C@@H]1C[C@@H]2CCN[C@@H]2[C@H](O)S1 | 0 |